Computed proton affinities of N#Cc1ccc(CC(O)C(N)O)cc1 (isolated molecules, 298.15 K, from a machine-learned potential, ±2 kJ/mol):

ion formed: atom, proton affinity (kJ/mol)
- N#Cc1ccc(CC(O)C([NH3+])O)cc1: N, 908.9
- [NH+]#Cc1ccc(CC(O)C(N)O)cc1: N, 841.9